Conformers of CC(=O)/N=C\CC(=O)O (computed, isolated molecules, atoms numbered as in the SMILES, hydrogens last, from a machine-learned potential, ±0.1 kcal/mol):

| conformer | shape | relative energy (kcal/mol) |
| --- | --- | --- |
| 1 | C1-C2-N4-C5 -128°; N4-C5-C6-C7 -101°; C5-C6-C7-O8 -111°; C6-C7-O9-H16 -1°; hydrogen bond O9-H···O3 1.77 Å | 0.00 |
| 2 | C1-C2-N4-C5 119°; N4-C5-C6-C7 -151°; C5-C6-C7-O8 -11°; C6-C7-O9-H16 179° | 1.65 |
| 3 | C1-C2-N4-C5 -102°; N4-C5-C6-C7 103°; C5-C6-C7-O8 -96°; C6-C7-O9-H16 -177° | 1.98 |
| 4 | C1-C2-N4-C5 121°; N4-C5-C6-C7 104°; C5-C6-C7-O8 -152°; C6-C7-O9-H16 179° | 3.07 |